Bond strengths, computed (gas phase, 298.15 K, ±0.5 kcal/mol)

**C=COC(=O)CC(F)F**

bond,radicals formed,bond dissociation enthalpy (kcal/mol)
C-F,C=COC(=O)C[CH]F + [F],120.9
C-H,[CH]=COC(=O)CC(F)F + [H],114.3
C-H,C=[C]OC(=O)CC(F)F + [H],113.4
C-H,C=COC(=O)C[C](F)F + [H],103.3
C-O,[CH]=C + [O]C(=O)CC(F)F,102.3
C-H,C=COC(=O)[CH]C(F)F + [H],98.0
C-C,C=CO[C]=O + [CH2]C(F)F,94.0
C-C,[CH2]C(=O)OC=C + F[CH]F,89.9
C-O,C=C[O] + O=[C]CC(F)F,77.1

**N#CN1CCC(CN)C1**

bond,radicals formed,bond dissociation enthalpy (kcal/mol)
C-N,[C]#N + NCC1CC[N]C1,108.9
N-H,N#CN1CCC(C[NH])C1 + [H],99.8
C-H,N#CN1C[CH]C(CN)C1 + [H],98.7
C-H,N#CN1CC[C](CN)C1 + [H],96.7
C-H,N#CN1[CH]C(CN)CC1 + [H],92.8
C-H,N#CN1[CH]CC(CN)C1 + [H],92.6
C-H,N#CN1CCC([CH]N)C1 + [H],92.1
C-N,[CH2]C1CCN(C#N)C1 + [NH2],86.0
C-C,N#CN1C[CH]CC1 + [CH2]N,80.9

**NC(=O)CC=CS**

bond,radicals formed,bond dissociation enthalpy (kcal/mol)
N-H,[NH]C(=O)CC=CS + [H],113.1
C-H,NC(=O)C[C]=CS + [H],108.3
C-H,NC(=O)CC=[C]S + [H],105.3
C-N,[NH2] + O=[C]CC=CS,99.5
C-C,[CH2]C(N)=O + [CH]=CS,98.3
C-S,[CH]=CCC(N)=O + [SH],87.7
C-H,NC(=O)[CH]C=CS + [H],79.8
S-H,NC(=O)CC=C[S] + [H],79.5
C-C,N[C]=O + [CH2]C=CS,70.6

**O=C(O)c1ccoc1**

bond,radicals formed,bond dissociation enthalpy (kcal/mol)
C-H,O=C(O)c1[c]coc1 + [H],121.7
C-H,O=C(O)c1[c]occ1 + [H],120.9
C-H,O=C(O)c1c[c]oc1 + [H],120.6
C-C,O=[C]O + [c]1ccoc1,114.1
O-H,[O]C(=O)c1ccoc1 + [H],110.5
C-O,O=[C]c1ccoc1 + [OH],109.4